# Bonds broken and formed (computed, gas phase, 298.15 K, bond dissociation enthalpies in kcal/mol, machine-learned potential, ±0.5 kcal/mol)

OCCc1ccc(C2CC2)[nH]1 + methane (C) → CCc1ccc(C2CC2)[nH]1 + methanol (CO)
Broken: C-C in OCCc1ccc(C2CC2)[nH]1 73.2, C-H in methane (C) 104.7
Formed: C-C in CCc1ccc(C2CC2)[nH]1 74.0, C-H in methanol (CO) 96.0
ΔH = 177.9 - 170.0 = 7.9 kcal/mol

NC=C=CCN + hydrogen ([H][H]) → methylamine (CN) + C=C=CN
Broken: C-C in NC=C=CCN 68.2, H-H in hydrogen ([H][H]) 104.1
Formed: C-H in methylamine (CN) 92.7, C-H in C=C=CN 85.1
ΔH = 172.3 - 177.8 = -5.5 kcal/mol